Bond strengths, computed (gas phase, 298.15 K, ±2 kJ/mol):

Nc1cccc(OC[N+](=O)[O-])c1

bond: radicals formed; bond dissociation enthalpy (kJ/mol)
C-H: Nc1[c]ccc(OC[N+](=O)[O-])c1 + [H]; 478.4
C-H: Nc1cc[c]c(OC[N+](=O)[O-])c1 + [H]; 475.5
C-H: Nc1[c]c(OC[N+](=O)[O-])ccc1 + [H]; 474.9
C-H: Nc1c[c]cc(OC[N+](=O)[O-])c1 + [H]; 472.4
C-N: [NH2] + O=[N+]([O-])COc1c[c]ccc1; 439.6
C-O: Nc1c[c]ccc1 + [O]C[N+](=O)[O-]; 425.3
C-H: Nc1cccc(O[CH][N+](=O)[O-])c1 + [H]; 392.6
N-H: [NH]c1cccc(OC[N+](=O)[O-])c1 + [H]; 383.8
C-O: Nc1cccc([O])c1 + [CH2][N+](=O)[O-]; 273.5
C-N: [CH2]Oc1cccc(N)c1 + O=[N+][O-]; 242.5

Nc1cccc(OCc2ccccc2)c1

C-H: Nc1[c]ccc(OCc2ccccc2)c1 + [H]; 477.5
C-H: Nc1cc[c]c(OCc2ccccc2)c1 + [H]; 475.0
C-H: Nc1[c]c(OCc2ccccc2)ccc1 + [H]; 472.9
C-H: Nc1cccc(OCc2cc[c]cc2)c1 + [H]; 472.3
C-H: Nc1cccc(OCc2c[c]ccc2)c1 + [H]; 470.9
C-H: Nc1cccc(OCc2[c]cccc2)c1 + [H]; 470.6
C-H: Nc1c[c]cc(OCc2ccccc2)c1 + [H]; 470.0
C-N: [NH2] + [c]1cccc(OCc2ccccc2)c1; 435.2
C-O: Nc1c[c]ccc1 + [O]Cc1ccccc1; 425.9
C-C: [CH2]Oc1cccc(N)c1 + [c]1ccccc1; 419.0
N-H: [NH]c1cccc(OCc2ccccc2)c1 + [H]; 378.6
C-H: Nc1cccc(O[CH]c2ccccc2)c1 + [H]; 353.5
C-O: Nc1cccc([O])c1 + [CH2]c1ccccc1; 224.0

O=C(O)COc1cccc(-c2ccccc2)c1

C-C: O=C(O)COc1c[c]ccc1 + [c]1ccccc1; 494.7
C-H: O=C(O)COc1cc[c]c(-c2ccccc2)c1 + [H]; 475.7
C-H: O=C(O)COc1cccc(-c2cc[c]cc2)c1 + [H]; 472.6
C-H: O=C(O)COc1[c]ccc(-c2ccccc2)c1 + [H]; 471.8
C-H: O=C(O)COc1c[c]cc(-c2ccccc2)c1 + [H]; 471.7
C-H: O=C(O)COc1cccc(-c2c[c]ccc2)c1 + [H]; 470.9
C-H: O=C(O)COc1cccc(-c2[c]cccc2)c1 + [H]; 470.9
C-H: O=C(O)COc1[c]c(-c2ccccc2)ccc1 + [H]; 469.2
O-H: [O]C(=O)COc1cccc(-c2ccccc2)c1 + [H]; 462.1
C-O: O=[C]COc1cccc(-c2ccccc2)c1 + [OH]; 453.0
C-O: [O]CC(=O)O + [c]1cccc(-c2ccccc2)c1; 425.8
C-H: O=C(O)[CH]Oc1cccc(-c2ccccc2)c1 + [H]; 371.0
C-C: O=[C]O + [CH2]Oc1cccc(-c2ccccc2)c1; 364.7
C-O: [CH2]C(=O)O + [O]c1cccc(-c2ccccc2)c1; 249.7

O=C(O)COc1cccc(Br)c1

C-H: O=C(O)COc1cc[c]c(Br)c1 + [H]; 481.5
C-H: O=C(O)COc1[c]c(Br)ccc1 + [H]; 474.8
C-H: O=C(O)COc1[c]ccc(Br)c1 + [H]; 473.0
C-H: O=C(O)COc1c[c]cc(Br)c1 + [H]; 472.2
O-H: [O]C(=O)COc1cccc(Br)c1 + [H]; 464.7
C-O: O=[C]COc1cccc(Br)c1 + [OH]; 454.6
C-O: [O]CC(=O)O + Brc1c[c]ccc1; 424.9
C-H: O=C(O)[CH]Oc1cccc(Br)c1 + [H]; 373.6
C-C: O=[C]O + [CH2]Oc1cccc(Br)c1; 364.6
C-Br: O=C(O)COc1c[c]ccc1 + [Br]; 343.3
C-O: [CH2]C(=O)O + [O]c1cccc(Br)c1; 251.8

O=C(O)COc1cccc(C(=O)O)c1

C-H: O=C(O)COc1cc[c]c(C(=O)O)c1 + [H]; 480.6
C-H: O=C(O)COc1[c]c(C(=O)O)ccc1 + [H]; 475.8
C-H: O=C(O)COc1[c]ccc(C(=O)O)c1 + [H]; 473.6
C-H: O=C(O)COc1c[c]cc(C(=O)O)c1 + [H]; 473.4
O-H: [O]C(=O)COc1cccc(C(=O)O)c1 + [H]; 465.4
O-H: [O]C(=O)c1cccc(OCC(=O)O)c1 + [H]; 459.0
C-O: O=[C]c1cccc(OCC(=O)O)c1 + [OH]; 458.8
C-O: O=[C]COc1cccc(C(=O)O)c1 + [OH]; 455.0
C-C: O=C(O)COc1c[c]ccc1 + O=[C]O; 449.0
C-O: [O]CC(=O)O + O=C(O)c1c[c]ccc1; 428.2
C-H: O=C(O)[CH]Oc1cccc(C(=O)O)c1 + [H]; 376.0
C-C: O=[C]O + [CH2]Oc1cccc(C(=O)O)c1; 366.3
C-O: [CH2]C(=O)O + [O]c1cccc(C(=O)O)c1; 255.9

O=C(O)COc1cccc(C2CC2)c1

C-H: O=C(O)COc1cc[c]c(C2CC2)c1 + [H]; 473.0
C-H: O=C(O)COc1[c]ccc(C2CC2)c1 + [H]; 471.1
C-C: O=C(O)COc1c[c]ccc1 + [CH]1CC1; 471.0
C-H: O=C(O)COc1c[c]cc(C2CC2)c1 + [H]; 470.3
C-H: O=C(O)COc1[c]c(C2CC2)ccc1 + [H]; 470.0
O-H: [O]C(=O)COc1cccc(C2CC2)c1 + [H]; 460.9
C-O: O=[C]COc1cccc(C2CC2)c1 + [OH]; 452.6
C-H: O=C(O)COc1cccc(C2[CH]C2)c1 + [H]; 452.5
C-O: [O]CC(=O)O + [c]1cccc(C2CC2)c1; 424.1
C-H: O=C(O)COc1cccc([C]2CC2)c1 + [H]; 407.7
C-H: O=C(O)[CH]Oc1cccc(C2CC2)c1 + [H]; 370.3
C-C: O=[C]O + [CH2]Oc1cccc(C2CC2)c1; 362.9
C-O: [CH2]C(=O)O + [O]c1cccc(C2CC2)c1; 246.4

O=C(O)COc1cccc(Cc2ccccc2)c1

C-H: O=C(O)COc1[c]ccc(Cc2ccccc2)c1 + [H]; 476.6
C-H: O=C(O)COc1cc[c]c(Cc2ccccc2)c1 + [H]; 475.6
C-H: O=C(O)COc1cccc(Cc2[c]cccc2)c1 + [H]; 474.4
C-H: O=C(O)COc1cccc(Cc2cc[c]cc2)c1 + [H]; 471.8
C-H: O=C(O)COc1cccc(Cc2c[c]ccc2)c1 + [H]; 471.4
C-H: O=C(O)COc1c[c]cc(Cc2ccccc2)c1 + [H]; 471.1
C-H: O=C(O)COc1[c]c(Cc2ccccc2)ccc1 + [H]; 466.4
O-H: [O]C(=O)COc1cccc(Cc2ccccc2)c1 + [H]; 465.0
C-O: O=[C]COc1cccc(Cc2ccccc2)c1 + [OH]; 456.7
C-O: [O]CC(=O)O + [c]1cccc(Cc2ccccc2)c1; 430.5
C-C: O=C(O)COc1c[c]ccc1 + [CH2]c1ccccc1; 385.4
C-C: [CH2]c1cccc(OCC(=O)O)c1 + [c]1ccccc1; 384.5
C-H: O=C(O)[CH]Oc1cccc(Cc2ccccc2)c1 + [H]; 375.5
C-C: O=[C]O + [CH2]Oc1cccc(Cc2ccccc2)c1; 368.6
C-H: O=C(O)COc1cccc([CH]c2ccccc2)c1 + [H]; 349.4
C-O: [CH2]C(=O)O + [O]c1cccc(Cc2ccccc2)c1; 251.6

O=C(O)COc1cccc(O)c1

C-H: O=C(O)COc1[c]c(O)ccc1 + [H]; 479.1
C-H: O=C(O)COc1cc[c]c(O)c1 + [H]; 478.2
C-H: O=C(O)COc1[c]ccc(O)c1 + [H]; 473.8
C-H: O=C(O)COc1c[c]cc(O)c1 + [H]; 471.6
C-O: O=C(O)COc1c[c]ccc1 + [OH]; 466.7
O-H: [O]C(=O)COc1cccc(O)c1 + [H]; 462.6
C-O: O=[C]COc1cccc(O)c1 + [OH]; 453.2
C-O: [O]CC(=O)O + Oc1c[c]ccc1; 425.1
C-H: O=C(O)[CH]Oc1cccc(O)c1 + [H]; 370.7
C-C: O=[C]O + [CH2]Oc1cccc(O)c1; 363.6
O-H: [O]c1cccc(OCC(=O)O)c1 + [H]; 362.1
C-O: [CH2]C(=O)O + [O]c1cccc(O)c1; 245.3